Isomers, calculated (gas phase, 298.15 K)

C8H14ClOP (±0.9 kJ/mol):

isomer: ΔH relative to the lowest isomer listed (kJ/mol)
C=C[C@@H](OC/C=C/Cl)P(C)C: 0.1
C=C[C@@H](OC/C=C\Cl)P(C)C: 0.0

C5H10ClN (±0.7 kJ/mol):

NC[C@@H]1CC[C@H]1Cl: 0.0
NC[C@@H]1CC[C@@H]1Cl: 3.4

C14H16O2 (±1.1 kJ/mol):

O=C[C@@H](/C=C\C1CCC1)Oc1ccccc1: 5.3
O=C[C@@H](/C=C/C1CCC1)Oc1ccccc1: 0.0

C11H13NO (±1 kJ/mol):

C/C=C/c1cccc(NC(C)=O)c1: 0.0
C/C=C\c1cccc(NC(C)=O)c1: 7.9

C10H13NO2S (±3 kJ/mol):

CC(=O)CC(=O)N(C)Cc1cccs1: 0.0
C[S@@](=O)CC(=O)Cc1ccc(N)cc1: 53.0

C7H4F2N4O2 (±1 kJ/mol):

O/N=C/c1ncc(C(F)F)c2onnc12: 0.0
O/N=C\c1ncc(C(F)F)c2onnc12: 4.0